Conformers of FC(F)(F)O[C@H](c1cncnn1)[C@]12CCC[C@H]1NCC[C@@H]2Cl (calculated, isolated molecules, atoms numbered as in the SMILES, hydrogens last, machine-learned potential, ±0.1 kcal/mol)

| conformer | shape | ΔE (kcal/mol) |
| --- | --- | --- |
| 1 | F1-C2-O5-C6 176°; C2-O5-C6-C7 -92°; O5-C6-C7-C8 -15°; O5-C6-C13-C14 -76°; C6 on C13 equatorial; C14 on C13 axial; C16 on C17 equatorial; Cl22 on C21 axial | 0.00 |
| 2 | F1-C2-O5-C6 57°; C2-O5-C6-C7 -92°; O5-C6-C7-C8 -15°; O5-C6-C13-C14 -76°; C6 on C13 equatorial; C14 on C13 axial; C16 on C17 equatorial; Cl22 on C21 axial | 1.31 |
| 3 | F1-C2-O5-C6 58°; C2-O5-C6-C7 -98°; O5-C6-C7-C8 -10°; O5-C6-C13-C14 65° | 4.43 |